**Bonds broken and formed, calculated (gas phase, 298.15 K, bond dissociation enthalpies in kcal/mol, machine-learned potential, ±0.5 kcal/mol)**

CCc1cc([N+](=O)[O-])on1 + OO → CO + O=[N+]([O-])c1cc(CO)no1: ΔH -43.8 kcal/mol
  broken: C-C in CCc1cc([N+](=O)[O-])on1 81.9, O-O in OO 50.1
  formed: C-O in CO 91.8, C-O in O=[N+]([O-])c1cc(CO)no1 84.0

CCc1ccno1 + [H][H] → CC + c1cnoc1: ΔH -4.5 kcal/mol
  broken: C-C in CCc1ccno1 111.3, H-H in [H][H] 104.1
  formed: C-H in CC 101.0, C-H in c1cnoc1 118.9

CN(C)c1cc(-c2ccc(C#N)cc2)no1 + O → CN(C)c1cc(O)no1 + N#Cc1ccccc1: ΔH 11.6 kcal/mol
  broken: C-C in CN(C)c1cc(-c2ccc(C#N)cc2)no1 123.0, O-H in O 118.6
  formed: C-O in CN(C)c1cc(O)no1 116.8, C-H in N#Cc1ccccc1 113.2

CN(C)c1cc(C(N)=O)on1 + C → CC(=O)c1cc(N(C)C)no1 + N: ΔH 11.9 kcal/mol
  broken: C-N in CN(C)c1cc(C(N)=O)on1 103.0, C-H in C 104.7
  formed: C-C in CC(=O)c1cc(N(C)C)no1 88.6, N-H in N 107.2

CN(C)c1cc(C=O)on1 + OO → O + CN(C)c1cc(C(=O)O)on1: ΔH -85.6 kcal/mol
  broken: H-C in CN(C)c1cc(C=O)on1 92.4, O-O in OO 50.1
  formed: H-O in O 118.6, C-O in CN(C)c1cc(C(=O)O)on1 109.5